**Isomers, calculated (isolated molecules, 298.15 K)**

C8H10O2 (±1.9 kJ/mol):

isomer: relative enthalpy (kJ/mol)
CC(=O)OC1C=CCC=C1: 0
CC(C)c1cc(=O)cco1: 0
C=C/C=C/C=C/CC(=O)O: 29
C=CC/C=C/C=C/C(=O)O: 40
C=CC(=C=O)CCC(C)=O: 78
CC#CC(=O)CC(=O)CC: 123
C#C/C=C/C(=O)OCCC: 137
C=CCC#CCC(=O)OC: 157
CC#C/C=C\[C@H](C=O)CO: 187
OOCCc1ccccc1: 211
C#C[C@H](C=C)O/C=C/CO: 310
CC#CCO/C=C/[C@H]1CO1: 335

C16H14ClN (±3 kJ/mol):

Nc1ccc(C=C=CCc2ccc(Cl)cc2)cc1: 0
Nc1ccc(CC=C=Cc2ccc(Cl)cc2)cc1: 1

C7H9ClO2 (±1.9 kJ/mol):

C=C(/C=C/CCl)OC(C)=O: 0
CC(C)c1c(O)coc1Cl: 10
CC#C[C@H](Cl)CC(=O)OC: 62
C=C[C@H](Cl)OC/C=C/C=O: 101

C10H17N6O2P (±1.2 kJ/mol):

CCC[P@](c1nn[nH]n1)[C@H](C)C(=O)[C@@](O)(C#N)NC: 0
CCC[P@](c1nn[nH]n1)[C@@H](C)C(=O)[C@@](O)(C#N)NC: 7
CCC[P@](c1nn[nH]n1)[C@H](C)C(=O)[C@](O)(C#N)NC: 8
CCC[P@](c1nn[nH]n1)[C@@H](C)C(=O)[C@](O)(C#N)NC: 8

C10H22BNO4Si (±1.1 kJ/mol):

CNC[Si](C)(C)C[C@H]1C[C@H]1C(=O)OCB(O)O: 0
CNC[Si](C)(C)C[C@H]1C[C@@H]1C(=O)OCB(O)O: 9

C8H16BrP (±0.8 kJ/mol):

CP(C)[C@@H]1CC[C@@H](Br)CC1: 0
CP(C)[C@@H]1CC[C@H](Br)CC1: 2

C7H11NOS2 (±0.9 kJ/mol):

C[S@](=O)[C@@H](N)Cc1cccs1: 0
C[S@](=O)[C@H](N)Cc1cccs1: 3

C6H8O3 (±1.7 kJ/mol):

C=C[C@H](CC=O)C(=O)O: 0
CC#C[C@H](CO)C(=O)O: 83
C#C[C@H](COC)C(=O)O: 151
C[C@H](OO)c1ccco1: 289
C#CCCOOC(C)=O: 369